Calculated geometry and vibrations (isolated molecules, Å, at the energy minimum)

**CS(=O)(=O)[C@@H]1C[C@H](O)C(=O)O1, C5H8O5S**

Frequencies (harmonic, cm-1): 55, 67, 156, 174, 189, 241, 274, 280, 326, 371, 392, 489, 511, 525, 584, 665, 683, 721, 778, 790, 850, 894, 977, 978, 1002, 1033, 1093, 1124, 1140, 1189, 1207, 1253, 1310, 1321, 1337, 1347, 1357, 1376, 1458, 1464, 1475, 1488, 1883, 3065, 3085, 3114, 3123, 3145, 3171, 3184, 3713
Zero-point energy: 373.4 kJ/mol
Entropy at 298.15 K (vibrations below 60 cm^-1 counted as 60): 421.6 J/(mol K)
Rotational constants (GHz): 1.743, 0.810, 0.722

19
CS(=O)(=O)[C@@H]1C[C@H](O)C(=O)O1 C5H8O5S
O -0.5450 0.1800 1.7389
H 2.1627 1.9688 -0.9829
H 2.2084 -0.3593 -1.2908
C -2.2394 -1.3739 0.5372
O -0.4671 2.6522 -1.4535
C 0.1826 -0.6073 -0.6482
O 0.0826 -2.2048 1.4161
O -0.5743 0.4221 -1.2511
C 0.0495 1.6474 -1.0908
O 1.4191 2.0245 0.8734
H 2.0667 -0.4437 0.4683
C 1.4064 1.4477 -0.4025
H -2.2681 -2.2511 -0.1030
C 1.5986 -0.0680 -0.4383
H -2.7343 -1.5769 1.4842
H -2.6723 -0.5045 0.0518
H 0.7606 1.5683 1.4153
H 0.1273 -1.5017 -1.2649
S -0.5639 -1.0196 0.9410

**CS(=O)(=O)[C@@H]1C[C@@H](S(C)(=O)=O)C(=O)O1, C6H10O6S2**

Frequencies (harmonic, cm-1): 46, 51, 64, 84, 138, 166, 184, 190, 203, 232, 248, 283, 318, 338, 354, 374, 474, 497, 504, 514, 552, 572, 680, 707, 773, 782, 794, 804, 894, 961, 975, 979, 986, 993, 1004, 1052, 1110, 1148, 1182, 1192, 1198, 1230, 1279, 1299, 1336, 1355, 1357, 1366, 1381, 1384, 1456, 1458, 1464, 1467, 1492, 1863, 3064, 3064, 3087, 3115, 3129, 3157, 3169, 3169, 3184, 3188
Zero-point energy: 461.2 kJ/mol
Entropy at 298.15 K (vibrations below 60 cm^-1 counted as 60): 501.6 J/(mol K)
Rotational constants (GHz): 1.257, 0.349, 0.317

24
CS(=O)(=O)[C@@H]1C[C@@H](S(C)(=O)=O)C(=O)O1 C6H10O6S2
C 2.8467 1.3702 -1.9323
H -0.1167 1.0454 -2.3095
O -2.7103 -1.6401 0.0309
H -1.1431 -1.8625 3.1641
H -0.9571 -2.9924 1.7773
C -0.6122 -0.2518 0.6943
H 3.0475 0.3077 -1.8355
H -0.9342 1.8697 0.2315
C 0.2747 -1.1837 -0.1143
O -2.8719 -0.0605 1.9372
O 0.6561 -2.2760 0.1648
S 1.5665 1.8141 -0.8081
C 0.1783 0.7711 -1.3001
H 2.5413 1.6345 -2.9408
C -1.6252 -2.3179 2.3036
H -0.0756 0.0684 1.5856
O 0.6090 -0.5784 -1.2930
H 3.7126 1.9562 -1.6320
C -0.9305 0.8993 -0.2553
H -1.8929 0.7419 -0.7397
O 1.1714 3.1700 -1.0429
H -2.5415 -2.8214 2.6039
S -2.1377 -1.0461 1.2024
O 1.9448 1.3822 0.5079

**CS(=O)(=O)[C@@H]1C[C@H](S(C)(=O)=O)C(=O)O1, C6H10O6S2**

Frequencies (harmonic, cm-1): 43, 59, 62, 85, 153, 171, 186, 196, 204, 222, 245, 283, 310, 332, 352, 401, 431, 481, 497, 528, 551, 585, 644, 696, 751, 771, 796, 825, 910, 965, 972, 974, 989, 995, 1037, 1065, 1109, 1165, 1173, 1189, 1206, 1236, 1288, 1321, 1334, 1356, 1358, 1365, 1379, 1391, 1454, 1457, 1464, 1466, 1502, 1849, 3064, 3064, 3087, 3095, 3105, 3161, 3169, 3169, 3183, 3190
Zero-point energy: 461.3 kJ/mol
Entropy at 298.15 K (vibrations below 60 cm^-1 counted as 60): 501.3 J/(mol K)
Rotational constants (GHz): 1.107, 0.384, 0.342

24
CS(=O)(=O)[C@@H]1C[C@H](S(C)(=O)=O)C(=O)O1 C6H10O6S2
H 1.2589 0.0627 -1.8561
H -0.4762 -3.9851 0.9418
S 0.3319 -1.8405 0.8453
H -1.7888 -2.8153 0.5730
H -0.7645 -0.2975 2.2616
S 0.7746 2.3367 -1.3990
H 0.9348 1.3341 1.8965
O -2.5564 -0.6030 0.1304
H 1.5031 0.4760 0.4829
H -0.2076 0.6504 -2.7038
C -0.9212 -3.0239 1.1906
O -0.0029 3.3364 -2.0614
O -1.3668 1.2334 -0.3210
H -1.1604 -2.9804 2.2493
C -0.1418 1.8400 0.0761
C -1.5763 0.0539 0.3071
C -0.4099 -0.2516 1.2331
O 0.5927 -1.8323 -0.5661
O 2.0973 2.6315 -0.9321
C 0.6113 0.8546 0.9796
O 1.4107 -2.0187 1.7678
C 0.8069 0.8885 -2.3988
H -0.3627 2.7897 0.5636
H 1.4133 1.1604 -3.2604

**CS(=O)(=O)[C@@H]1C[C@H](S)OC1=O, C5H8O4S2**

Frequencies (harmonic, cm-1): 51, 88, 95, 162, 174, 199, 274, 280, 308, 355, 363, 374, 482, 491, 538, 608, 644, 682, 745, 777, 795, 896, 938, 968, 987, 989, 1032, 1059, 1090, 1167, 1187, 1210, 1238, 1277, 1322, 1343, 1360, 1373, 1375, 1455, 1463, 1503, 1834, 2677, 3065, 3090, 3116, 3119, 3147, 3170, 3189
Zero-point energy: 359.6 kJ/mol
Entropy at 298.15 K (vibrations below 60 cm^-1 counted as 60): 435.1 J/(mol K)
Rotational constants (GHz): 1.324, 0.718, 0.583

19
CS(=O)(=O)[C@@H]1C[C@H](S)OC1=O C5H8O4S2
H 1.5298 -0.9503 0.2883
H 2.6438 0.7091 -1.5223
C 0.5461 -0.4869 0.2565
O -0.6481 0.4210 2.0630
H -1.7073 -1.2680 2.4550
S -3.0543 -0.0777 0.9770
C 1.7235 1.2833 -1.5814
H -2.5705 0.4566 -0.1544
H 1.6074 1.7157 -2.5728
O 0.5089 -0.9053 -2.3058
C -0.6020 -1.4393 0.5731
C -1.4687 -0.6647 1.5838
O -0.8540 0.9598 -1.4030
C 0.4529 0.5997 1.3174
O 1.2369 1.4846 1.5022
H -1.1707 -1.7275 -0.3065
S 0.3588 0.1894 -1.3954
H 1.6796 2.0439 -0.8084
H -0.2120 -2.3436 1.0339

**CS[C@@H]1C[C@H](Br)C(=O)O1, C5H7BrO2S**

Frequencies (harmonic, cm-1): 57, 68, 84, 158, 164, 170, 277, 330, 379, 478, 570, 669, 700, 741, 758, 768, 880, 956, 974, 982, 1002, 1044, 1079, 1163, 1194, 1234, 1250, 1311, 1336, 1357, 1369, 1475, 1486, 1493, 1858, 3050, 3068, 3100, 3142, 3146, 3158, 3162
Zero-point energy: 308.9 kJ/mol
Entropy at 298.15 K (vibrations below 60 cm^-1 counted as 60): 418.7 J/(mol K)
Rotational constants (GHz): 1.435, 0.707, 0.576

16
CS[C@@H]1C[C@H](Br)C(=O)O1 C5H7BrO2S
S 0.5658 0.9368 -1.3465
C 0.6335 -0.0696 0.1394
C -1.4053 -0.5545 1.1178
H 0.9327 -2.1620 0.5292
H -1.3967 -2.6453 0.5968
O -2.3567 -0.4126 1.8211
Br -2.2601 -1.4860 -1.4001
H 1.9659 2.4715 -0.1237
C 0.3575 -1.5459 -0.1622
C -1.1166 -1.6967 0.1557
H 1.5911 0.0915 0.6284
O -0.3648 0.3176 1.0987
H 0.2311 2.8102 0.1248
H 0.6165 -1.8257 -1.1786
H 1.0182 3.2504 -1.4026
C 0.9880 2.5202 -0.5984

**CS[C@@H]1C[C@@H](C(=O)O)OC1=O, C6H8O4S**

Frequencies (harmonic, cm-1): 48, 58, 78, 118, 155, 165, 192, 246, 287, 364, 417, 499, 579, 635, 666, 695, 704, 735, 742, 791, 858, 915, 976, 988, 998, 1009, 1056, 1103, 1187, 1197, 1238, 1249, 1262, 1311, 1349, 1362, 1367, 1407, 1473, 1490, 1498, 1847, 1857, 3053, 3073, 3093, 3115, 3148, 3148, 3159, 3731
Zero-point energy: 375.0 kJ/mol
Entropy at 298.15 K (vibrations below 60 cm^-1 counted as 60): 439.4 J/(mol K)
Rotational constants (GHz): 2.063, 0.597, 0.498

19
CS[C@@H]1C[C@@H](C(=O)O)OC1=O C6H8O4S
O 0.8229 0.2345 2.1983
H 1.2857 -3.7553 1.0788
C -0.6316 -0.6231 0.4282
O -0.7816 2.4837 -2.7067
C -0.1975 2.3940 -1.6653
H -1.4379 -0.3726 -1.6046
H 0.6377 3.1488 -0.1581
H 1.4739 -2.1721 1.8637
H -1.4096 -0.8972 1.1356
C 0.7798 -2.8327 1.3527
H -1.9205 0.8679 -0.4421
C -1.1068 0.2124 -0.7516
C 0.3962 0.2736 1.0851
C 0.1409 1.0382 -1.0753
H 0.7970 0.5142 -1.7695
O 0.8310 1.1981 0.1732
O 0.1769 3.4593 -0.9500
S 0.2058 -2.1081 -0.1929
H -0.0623 -3.0634 2.0007